**Calculated geometry (isolated molecules, Å, at the energy minimum)**

18
C5H6FN5O
N 0.5528 1.3352 0.5936
C -0.4587 -0.9391 0.0857
H 1.0035 1.6307 1.4433
C -0.5026 -1.4709 1.3447
N -0.1810 -1.8860 -0.8032
H 0.8245 1.9407 -2.6808
C 1.0582 1.8481 -0.5874
H -0.6793 1.5420 -1.8163
C -0.5314 0.4565 0.7187
H -0.0354 -3.8808 -0.3736
H 0.5751 0.3183 -2.0080
O 1.9902 2.6195 -0.5585
F -1.7243 1.0977 0.4977
N -0.1079 -2.9544 0.0073
N -0.2814 -2.7725 1.3400
N -0.5241 -0.2261 2.0665
C 0.3969 1.3830 -1.8558
H -1.3751 -0.0420 2.5862

Structure: CC(=O)N[C@]1(F)Nc2n[nH]nc21

28
C8H15FN2OS
H 1.0776 -0.8145 1.1226
H 2.1306 2.1806 2.5837
H -3.3574 0.0628 1.3786
O 0.2672 2.2032 0.8889
C 1.8488 1.1594 2.3535
H 0.8367 -2.2307 -1.8285
H -1.8060 0.5358 2.0905
C -0.4479 -0.4081 -0.2943
H -1.6279 1.4241 -0.1247
H -0.4795 1.7309 -1.8673
H 1.2302 1.4391 -1.5322
C -1.7587 0.3498 -0.0685
F -1.5241 -2.4220 -1.0069
C -2.2791 -0.0468 1.3033
N 0.5730 -0.0513 0.7054
S -1.8387 -1.8045 1.5310
C 0.8210 1.1787 1.2444
H 1.4190 0.6972 3.2421
C 1.1194 -1.1907 -1.9719
N 0.0074 -0.3062 -1.6647
C -0.8335 -1.8669 0.0484
H 0.0321 -2.5048 0.2304
C 0.3474 1.0553 -2.0585
H 1.3783 -1.0629 -3.0207
H -2.4400 0.0160 -0.8498
H 2.0167 -0.9703 -1.3758
H 2.7323 0.5901 2.0679
H 0.5549 1.0566 -3.1270

Structure: CC(=O)N[C@]1(N(C)C)CCS[C@H]1F

41
C11H18FN7O3S
H 2.5913 -1.0954 1.6793
C -0.7109 -3.7309 -1.5342
H 0.7141 2.7684 -1.8520
C -2.2324 1.3990 -0.8665
N 0.5832 -3.8713 0.3633
S 1.8256 -0.6458 -1.4763
N 1.2342 -2.7656 0.0344
N 0.0552 -0.0498 1.0678
H 1.8381 -1.5125 3.0590
H -0.1296 0.4546 -2.1247
H -0.0914 -0.3364 3.0948
N 2.4544 -0.8168 2.6433
O 2.8507 -0.4596 -0.5003
H -0.0313 1.3794 2.6546
N -0.3918 -4.3467 -0.3921
H -0.3001 -2.0802 -2.8819
H 2.0142 0.9174 3.4937
H 2.3460 2.0492 -1.7842
H -1.5085 -4.1888 -2.1012
H -4.2802 1.8969 -1.1074
H -1.2175 2.6067 0.4212
C 1.2090 2.0357 0.1436
H -3.1590 3.1452 -1.6522
H 2.0723 1.6423 0.6662
H -1.3980 -1.1471 0.0301
C 0.9089 -2.1338 -1.0882
C -3.3530 2.4092 -0.8726
C -1.1536 -0.8639 1.0502
H -3.4471 2.9302 0.0780
O -2.2703 0.3852 -1.5464
C 0.6134 0.6466 -1.3586
C -0.0646 -2.5854 -1.9573
N 1.8133 0.4529 2.6191
C 0.3828 0.3889 2.4205
H -0.9781 -1.7613 1.6411
C 0.0734 0.9871 0.0695
N -1.1751 1.7301 -0.0717
H -2.0259 -0.3396 1.4591
F 0.8456 3.2378 0.7230
C 1.3408 2.0196 -1.3755
O 2.1520 -0.7515 -2.8683

Structure: CC(=O)N[C@]1(N(C)CNN)[C@H](F)C[C@H]1S(=O)(=O)c1ccnnn1